## Effects of one substituent (calculated, gas phase, 298.15 K, ±0.6 kcal/mol)

### Bond dissociation enthalpy

substituent    molecule                    product                             bond dissociation enthalpy (kcal/mol)
cyclopropyl    COc1cccc(CCC2CC2)c1         COc1[c]ccc(CCC2CC2)c1 + [H]         112.8
vinyl          C=CCCc1cccc(OC)c1           C=CCCc1cc[c]c(OC)c1 + [H]           112.8
methyl         CCCc1cccc(OC)c1             CCCc1cc[c]c(OC)c1 + [H]             112.8
dimethylamino  COc1cccc(CCN(C)C)c1         COc1[c]ccc(CCN(C)C)c1 + [H]         112.8
ethyl          CCCCc1cccc(OC)c1            CCCCc1cc[c]c(OC)c1 + [H]            112.8
aminomethyl    COc1cccc(CCCN)c1            COc1[c]ccc(CCCN)c1 + [H]            113.0
benzyl         COc1cccc(CCCc2ccccc2)c1     COc1[c]ccc(CCCc2ccccc2)c1 + [H]     113.0
methylthio     COc1cccc(CCSC)c1            COc1[c]ccc(CCSC)c1 + [H]            113.1
formyl         COc1cccc(CCC=O)c1           COc1[c]ccc(CCC=O)c1 + [H]           113.2
nitro          COc1cccc(CC[N+](=O)[O-])c1  COc1[c]ccc(CC[N+](=O)[O-])c1 + [H]  113.4
carbamoyl      COc1cccc(CCC(N)=O)c1        COc1[c]ccc(CCC(N)=O)c1 + [H]        113.4
phenyl         COc1cccc(CCc2ccccc2)c1      COc1[c]ccc(CCc2ccccc2)c1 + [H]      113.6

### Deprotonation enthalpy

substituent      molecule                           product                            deprotonation enthalpy (kcal/mol)
nitro            C=Cc1ccc2nc([N+](=O)[O-])[nH]c2c1  C=Cc1ccc2nc([N+](=O)[O-])[n-]c2c1  322.6
methylsulfonyl   C=Cc1ccc2nc(S(C)(=O)=O)[nH]c2c1    C=Cc1ccc2nc(S(C)(=O)=O)[n-]c2c1    325.7
trifluoromethyl  C=Cc1ccc2nc(C(F)(F)F)[nH]c2c1      C=Cc1ccc2nc(C(F)(F)F)[n-]c2c1      326.3
carboxy          C=Cc1ccc2nc(C(=O)O)[nH]c2c1        C=Cc1ccc2nc(C(=O)O)[n-]c2c1        327.3
fluoro           C=Cc1ccc2nc(F)[nH]c2c1             C=Cc1ccc2nc(F)[n-]c2c1             328.6
acetoxy          C=Cc1ccc2nc(OC(C)=O)[nH]c2c1       C=Cc1ccc2nc(OC(C)=O)[n-]c2c1       329.8
methylthio       C=Cc1ccc2nc(SC)[nH]c2c1            C=Cc1ccc2nc(SC)[n-]c2c1            334.4
carbamoyl        C=Cc1ccc2nc(C(N)=O)[nH]c2c1        C=Cc1ccc2nc(C(N)=O)[n-]c2c1        335.4
benzyl           C=Cc1ccc2nc(Cc3ccccc3)[nH]c2c1     C=Cc1ccc2nc(Cc3ccccc3)[n-]c2c1     336.6
dimethylamino    C=Cc1ccc2nc(N(C)C)[nH]c2c1         C=Cc1ccc2nc(N(C)C)[n-]c2c1         336.7
amino            C=Cc1ccc2nc(N)[nH]c2c1             C=Cc1ccc2nc(N)[n-]c2c1             337.0
tert-butyl       C=Cc1ccc2nc(C(C)(C)C)[nH]c2c1      C=Cc1ccc2nc(C(C)(C)C)[n-]c2c1      337.3

### Hydrogenation of the C=O bond with [H][H]

substituent     molecule            product            reaction enthalpy (kcal/mol)
H               C=CCC=O             C=CCCO             -18.6
methoxymethyl   C=CCC(=O)COC        C=CCC(O)COC        -17.8
propargyl       C#CCC(=O)CC=C       C#CCC(O)CC=C       -17.5
ethynyl         C#CC(=O)CC=C        C#CC(O)CC=C        -16.8
benzyl          C=CCC(=O)Cc1ccccc1  C=CCC(O)Cc1ccccc1  -16.2
ethyl           C=CCC(=O)CC         C=CCC(O)CC         -15.3
2-hydroxyethyl  C=CCC(=O)CCO        C=CCC(O)CCO        -13.1